Calculated conformers of CC(=O)N/C=C\C(=O)OCCc1ccccc1 (gas phase, atoms numbered as in the SMILES, hydrogens last, from a machine-learned potential, ±0.1 kcal/mol):

conformer,shape,energy above the lowest (kcal/mol)
1,C1-C2-N4-C5 178°; C2-N4-C5-C6 180°; C5-C6-C7-O8 0°; C6-C7-O9-C10 -178°; C7-O9-C10-C11 82°; hydrogen bond N4-H···O8 1.96 Å,0.00
2,C1-C2-N4-C5 -178°; C2-N4-C5-C6 -180°; C5-C6-C7-O8 0°; C6-C7-O9-C10 -179°; C7-O9-C10-C11 82°; hydrogen bond N4-H···O8 1.96 Å,0.02
3,C1-C2-N4-C5 -177°; C2-N4-C5-C6 177°; C5-C6-C7-O8 8°; C6-C7-O9-C10 171°; C7-O9-C10-C11 -97°; hydrogen bond N4-H···O8 1.94 Å,0.12
4,C1-C2-N4-C5 177°; C2-N4-C5-C6 -180°; C5-C6-C7-O8 0°; C6-C7-O9-C10 -180°; C7-O9-C10-C11 -179°; hydrogen bond N4-H···O8 1.96 Å,0.38
5,C1-C2-N4-C5 -178°; C2-N4-C5-C6 179°; C5-C6-C7-O8 1°; C6-C7-O9-C10 -178°; C7-O9-C10-C11 81°; hydrogen bond N4-H···O8 1.96 Å,0.39